Conformers (calculated, isolated molecules, atoms numbered as in the SMILES, hydrogens last, ±0.1 kcal/mol)

C[C@@](O)(C#N)Oc1ccccc1

conformer: shape | ΔE (kcal/mol)
1: C1-C2-O3-H16 175°; C1-C2-O6-C7 176°; C2-O6-C7-C8 93° | 0.00
2: C1-C2-O3-H16 -55°; C1-C2-O6-C7 -171°; C2-O6-C7-C8 165° | 1.41
3: C1-C2-O3-H16 176°; C1-C2-O6-C7 43°; C2-O6-C7-C8 54° | 1.63
4: C1-C2-O3-H16 -174°; C1-C2-O6-C7 -50°; C2-O6-C7-C8 103° | 2.06
5: C1-C2-O3-H16 -71°; C1-C2-O6-C7 -48°; C2-O6-C7-C8 107° | 3.92

C1COC[C@@H](O[C@@]23C[C@@H]4NCOC[C@@H]4[C@@H]2CCCO3)C1

1: C4-C5-O6-C7 -123°; C5-O6-C7-C8 59°; O6 on C5 equatorial; O6 on C7 axial; C8 on C7 equatorial; C14 on C15 axial; C8 on C9 axial; C15 on C14 equatorial | 0.00
2: C4-C5-O6-C7 -59°; C5-O6-C7-C8 80°; O6 on C5 axial; O6 on C7 axial; C8 on C7 equatorial; C14 on C15 axial; C8 on C9 axial; C15 on C14 equatorial | 1.10
3: C4-C5-O6-C7 -69°; C5-O6-C7-C8 80°; O6 on C5 equatorial; O6 on C7 axial; C8 on C7 equatorial; C14 on C15 axial; C8 on C9 axial; C15 on C14 equatorial | 1.56
4: C4-C5-O6-C7 -116°; C5-O6-C7-C8 -56°; O6 on C5 equatorial; O6 on C7 axial; C8 on C7 equatorial; C14 on C15 axial; C8 on C9 axial; C15 on C14 equatorial | 3.19
5: C4-C5-O6-C7 -172°; C5-O6-C7-C8 -87°; O6 on C5 equatorial; O6 on C7 axial; C8 on C7 equatorial; C14 on C15 axial; C8 on C9 axial; C15 on C14 equatorial | 4.85

C1COC[C@@H](O[C@]23C[C@@H]4NCOC[C@@H]4[C@@H]2CCCO3)C1

1: C4-C5-O6-C7 -137°; C5-O6-C7-C8 -76° | 0.00
2: C4-C5-O6-C7 -102°; C5-O6-C7-C8 -75° | 1.82
3: C4-C5-O6-C7 -172°; C5-O6-C7-C8 -96°; hydrogen bond N10-H···O6 2.24 Å | 3.02
4: C4-C5-O6-C7 -67°; C5-O6-C7-C8 -61° | 3.27

C=C[C@@H](N/C=C/OC(F)(F)F)[S@@](C)=O

1: C1-C2-C3-N4 140°; C2-C3-N4-C5 -77°; C3-N4-C5-C6 13°; C5-C6-O7-C8 -124°; C6-O7-C8-F9 -178°; hydrogen bond N4-H···O14 2.14 Å | 0.00
2: C1-C2-C3-N4 -8°; C2-C3-N4-C5 -75°; C3-N4-C5-C6 -3°; C5-C6-O7-C8 112°; C6-O7-C8-F9 177°; hydrogen bond N4-H···O14 2.19 Å | 0.38
3: C1-C2-C3-N4 -16°; C2-C3-N4-C5 -79°; C3-N4-C5-C6 20°; C5-C6-O7-C8 123°; C6-O7-C8-F9 177°; hydrogen bond N4-H···O14 2.19 Å | 1.05
4: C1-C2-C3-N4 132°; C2-C3-N4-C5 -64°; C3-N4-C5-C6 -141°; C5-C6-O7-C8 118°; C6-O7-C8-F9 178°; hydrogen bond N4-H···O14 2.25 Å | 1.26
5: C1-C2-C3-N4 -7°; C2-C3-N4-C5 -67°; C3-N4-C5-C6 152°; C5-C6-O7-C8 117°; C6-O7-C8-F9 177°; hydrogen bond N4-H···O14 2.24 Å | 1.68

C=C[C@@H](N/C=C/OC(F)(F)F)[S@](C)=O

1: C1-C2-C3-N4 153°; C2-C3-N4-C5 -75°; C3-N4-C5-C6 13°; C5-C6-O7-C8 -122°; C6-O7-C8-F9 -177°; hydrogen bond N4-H···O14 2.11 Å | 0.00
2: C1-C2-C3-N4 144°; C2-C3-N4-C5 -69°; C3-N4-C5-C6 -139°; C5-C6-O7-C8 -126°; C6-O7-C8-F9 -178°; hydrogen bond N4-H···O14 2.16 Å | 1.50
3: C1-C2-C3-N4 154°; C2-C3-N4-C5 -77°; C3-N4-C5-C6 14°; C5-C6-O7-C8 3°; C6-O7-C8-F9 59°; hydrogen bond N4-H···O14 2.11 Å | 2.58
4: C1-C2-C3-N4 126°; C2-C3-N4-C5 -69°; C3-N4-C5-C6 -11°; C5-C6-O7-C8 178°; C6-O7-C8-F9 180° | 3.08
5: C1-C2-C3-N4 143°; C2-C3-N4-C5 -71°; C3-N4-C5-C6 -131°; C5-C6-O7-C8 -2°; C6-O7-C8-F9 -179°; hydrogen bond N4-H···O14 2.16 Å | 3.42

C=C[C@@H](N/C=C\OC(F)(F)F)[S@@](C)=O

1: C1-C2-C3-N4 132°; C2-C3-N4-C5 -62°; C3-N4-C5-C6 -148°; C5-C6-O7-C8 -159°; C6-O7-C8-F9 60°; hydrogen bond N4-H···O14 2.28 Å | 0.00
2: C1-C2-C3-N4 -8°; C2-C3-N4-C5 -70°; C3-N4-C5-C6 153°; C5-C6-O7-C8 136°; C6-O7-C8-F9 59° | 0.03
3: C1-C2-C3-N4 125°; C2-C3-N4-C5 -63°; C3-N4-C5-C6 152°; C5-C6-O7-C8 -142°; C6-O7-C8-F9 -178° | 0.32
4: C1-C2-C3-N4 -37°; C2-C3-N4-C5 -164°; C3-N4-C5-C6 153°; C5-C6-O7-C8 132°; C6-O7-C8-F9 59° | 0.88
5: C1-C2-C3-N4 -6°; C2-C3-N4-C5 -161°; C3-N4-C5-C6 151°; C5-C6-O7-C8 156°; C6-O7-C8-F9 -60° | 1.11